Distorted molecules, computed forces (eV/Å, ±0.009) and positions (Å). Atoms in the order of the SMILES, hydrogens last

**Nc1ccc(C[C@@H](Cl)Cc2ccccc2)cc1**

Energy above the relaxed shape: 2.456 eV

N1: force (-5.905, 0.144, -1.985); at (-0.572, 1.936, 4.716)
C2: force (-0.708, -1.762, -0.567); at (-0.496, 0.989, 3.744)
C3: force (4.399, -0.420, -0.631); at (0.700, 0.505, 3.349)
C4: force (3.406, 4.834, 4.028); at (0.863, -0.557, 2.368)
C5: force (-1.288, -4.471, -4.258); at (-0.203, -1.067, 1.856)
C6: force (-1.202, -0.373, 0.249); at (-0.014, -2.140, 0.777)
C7: force (3.811, 0.397, 2.499); at (0.407, -1.601, -0.581)
Cl8: force (0.168, -0.570, -0.582); at (0.877, -2.921, -1.624)
C9: force (-3.152, 1.896, -3.955); at (-0.570, -0.738, -1.140)
C10: force (1.328, -1.391, 2.298); at (-0.156, 0.154, -2.380)
C11: force (-0.619, -1.030, -3.933); at (-0.243, -0.330, -3.640)
C12: force (-1.605, -1.116, 2.594); at (0.316, 0.370, -4.785)
C13: force (1.257, 0.778, -6.919); at (0.974, 1.523, -4.450)
C14: force (1.301, 1.613, 4.502); at (1.125, 2.004, -3.247)
C15: force (-1.349, 0.795, 3.311); at (0.642, 1.281, -2.190)
C16: force (-5.380, 0.055, -0.471); at (-1.429, -0.701, 2.266)
C17: force (-0.177, 1.691, 1.673); at (-1.603, 0.308, 3.164)
H18: force (4.327, 0.842, 2.949); at (0.188, 2.078, 5.207)
H19: force (0.944, 0.018, -0.420); at (-1.458, 1.990, 5.230)
H20: force (-1.905, -0.924, -0.819); at (1.680, 0.973, 3.791)
H21: force (0.138, -0.540, -0.319); at (1.885, -0.751, 2.110)
H22: force (0.637, 0.033, -0.087); at (0.635, -2.922, 1.144)
H23: force (-0.374, 0.080, 0.202); at (-0.942, -2.679, 0.587)
H24: force (-0.702, -0.845, -0.436); at (1.335, -0.974, -0.382)
H25: force (0.451, 0.414, 0.375); at (-1.442, -1.347, -1.492)
H26: force (-0.256, 0.466, 0.878); at (-0.942, -0.055, -0.415)
H27: force (0.346, 0.707, 0.512); at (-0.782, -1.272, -3.883)
H28: force (0.418, -0.032, 0.225); at (0.078, 0.062, -5.798)
H29: force (-0.764, -0.778, 1.162); at (1.449, 2.109, -5.310)
H30: force (-0.286, -0.242, -0.551); at (1.710, 2.894, -2.991)
H31: force (0.245, -0.614, -1.929); at (0.697, 1.679, -1.103)
H32: force (2.756, 0.725, 0.852); at (-2.457, -1.146, 1.832)
H33: force (-0.261, -0.379, -0.446); at (-2.560, 0.645, 3.552)

Bond to hydrogen, length, relaxed length, force on H away from its neighbour:
N1–H18 0.916 1.006 5.302
N1–H19 1.026 1.006 -1.025
C3–H20 1.173 1.084 -2.270
C4–H21 1.072 1.083 0.306
C6–H22 1.080 1.090 0.329
C6–H23 1.090 1.091 0.244
C7–H24 1.138 1.089 -1.115
C9–H25 1.120 1.090 -0.694
C9–H26 1.063 1.091 0.988
C11–H27 1.112 1.081 -0.878
C12–H28 1.085 1.080 -0.293
C13–H29 1.144 1.080 -1.589
C14–H30 1.095 1.080 -0.478
C15–H31 1.159 1.084 -2.009
C16–H32 1.201 1.084 -2.935
C17–H33 1.086 1.083 -0.047

**Cc1ccc([C@@H]2C[C@H]2Cl)cc1**

Energy above the relaxed shape: 0.278 eV

C1: force (0.214, -1.977, -0.413); at (-3.705, -0.034, 0.145)
C2: force (0.388, 0.207, 0.197); at (-2.199, 0.027, 0.143)
C3: force (0.844, 0.165, -0.912); at (-1.429, -0.599, 1.132)
C4: force (-0.588, 0.547, -0.563); at (-0.028, -0.504, 1.118)
C5: force (0.315, -0.470, 1.215); at (0.623, 0.269, 0.136)
C6: force (-0.310, 1.172, 1.236); at (2.113, 0.392, 0.157)
C7: force (1.492, 1.395, -2.011); at (2.907, 0.096, -1.046)
C8: force (0.739, -0.069, 1.226); at (2.980, -0.811, 0.083)
Cl9: force (-0.390, 0.104, -0.308); at (4.453, -0.904, 1.075)
C10: force (0.687, -0.362, -0.656); at (-0.141, 0.958, -0.786)
C11: force (-1.466, 1.133, -0.941); at (-1.506, 0.781, -0.804)
H12: force (0.228, -0.015, 0.777); at (-4.118, 0.024, -0.886)
H13: force (0.133, 0.960, -0.657); at (-4.015, -1.010, 0.622)
H14: force (-0.407, 0.813, 0.377); at (-4.112, 0.733, 0.755)
H15: force (-0.494, -0.316, 0.646); at (-1.877, -1.248, 1.840)
H16: force (0.178, -0.141, 0.064); at (0.542, -1.007, 1.879)
H17: force (-0.327, -0.570, -0.465); at (2.517, 1.201, 0.799)
H18: force (-0.233, -0.295, -0.114); at (2.401, -0.211, -1.942)
H19: force (-0.654, -0.518, 0.413); at (3.784, 0.732, -1.282)
H20: force (-0.462, -1.106, -0.115); at (2.507, -1.744, 0.034)
H21: force (-0.372, -0.039, 0.304); at (0.380, 1.521, -1.567)
H22: force (0.484, -0.614, 0.698); at (-2.092, 1.332, -1.581)

Bond to hydrogen, length, relaxed length, force on H away from its neighbour:
C1–H12 1.112 1.088 -0.806
C1–H13 1.130 1.087 -1.143
C1–H14 1.061 1.091 0.960
C3–H15 1.060 1.084 0.834
C4–H16 1.076 1.082 0.206
C6–H17 1.109 1.083 -0.804
C7–H18 1.074 1.080 0.289
C7–H19 1.109 1.080 -0.902
C8–H20 1.047 1.077 1.199
C10–H21 1.095 1.082 -0.414
C11–H22 1.118 1.082 -1.041

**C#C[C@@H]1CC[C@@H]1c1ccc(F)cc1**

Energy above the relaxed shape: 0.451 eV

C1: force (0.181, 0.196, -0.334); at (0.324, 0.044, -2.970)
C2: force (-0.772, 1.114, -1.112); at (0.658, -0.685, -2.061)
C3: force (1.814, -2.418, 2.007); at (0.931, -1.507, -0.949)
C4: force (-1.419, 2.256, -1.322); at (0.047, -2.833, -0.852)
C5: force (2.786, -0.518, 1.354); at (-0.911, -2.043, 0.089)
C6: force (-1.432, 0.584, -1.355); at (0.310, -1.106, 0.448)
C7: force (1.299, -0.335, -0.927); at (0.068, 0.354, 0.729)
C8: force (-0.455, -0.581, 0.937); at (-1.160, 0.832, 1.117)
C9: force (0.600, 1.383, -0.797); at (-1.337, 2.143, 1.473)
C10: force (-0.472, -0.633, 0.801); at (-0.303, 3.052, 1.241)
F11: force (-0.262, 0.318, -0.017); at (-0.463, 4.338, 1.564)
C12: force (1.911, -0.624, -0.882); at (0.919, 2.634, 0.814)
C13: force (-1.026, 1.148, 0.479); at (1.120, 1.258, 0.531)
H14: force (0.072, -0.479, 0.610); at (0.128, 0.699, -3.809)
H15: force (-0.961, 0.347, -0.221); at (2.033, -1.732, -0.875)
H16: force (0.149, -0.074, 0.253); at (-0.391, -3.131, -1.811)
H17: force (0.867, -0.897, 0.688); at (0.508, -3.651, -0.388)
H18: force (-0.394, -0.491, 0.344); at (-1.333, -2.542, 0.936)
H19: force (-1.427, 0.972, -1.177); at (-1.630, -1.499, -0.417)
H20: force (0.435, -0.498, 0.314); at (0.893, -1.517, 1.245)
H21: force (-0.183, -0.073, -0.126); at (-1.960, 0.132, 1.299)
H22: force (-0.861, 0.080, 0.375); at (-2.256, 2.548, 1.803)
H23: force (-0.798, -0.571, 0.111); at (1.751, 3.357, 0.675)
H24: force (0.351, -0.205, 0.000); at (2.061, 0.942, 0.130)

Bond to hydrogen, length, relaxed length, force on H away from its neighbour:
C1–H14 1.082 1.061 -0.776
C3–H15 1.127 1.088 -1.023
C4–H16 1.096 1.085 -0.261
C4–H17 1.047 1.089 1.387
C5–H18 1.070 1.087 0.657
C5–H19 1.034 1.089 2.080
C6–H20 1.070 1.093 0.662
C8–H21 1.078 1.082 0.162
C9–H22 1.057 1.080 0.896
C12–H23 1.111 1.080 -0.983
C13–H24 1.071 1.082 0.369

**COc1ccc(/C=C(\C)C=O)cc1**

Energy above the relaxed shape: 4.565 eV

C1: force (1.222, -2.809, -9.569); at (0.943, 1.216, -4.209)
O2: force (3.583, -0.756, 9.224); at (1.698, 1.179, -3.211)
C3: force (-3.998, -2.291, 4.235); at (1.117, 0.695, -2.105)
C4: force (-1.945, 0.284, -1.729); at (1.698, 0.497, -0.814)
C5: force (2.393, 1.749, -2.342); at (0.967, -0.005, 0.330)
C6: force (0.246, -1.776, 2.108); at (-0.360, -0.317, 0.197)
C7: force (-1.479, -0.455, 0.216); at (-1.081, -0.887, 1.342)
C8: force (-0.401, -1.952, -2.031); at (-0.952, -0.677, 2.696)
C9: force (-5.202, 2.385, 3.071); at (0.146, 0.111, 3.326)
C10: force (2.599, 0.345, -11.633); at (-2.005, -1.414, 3.565)
O11: force (-0.698, 1.234, 12.746); at (-2.009, -1.262, 4.652)
C12: force (-2.280, 0.136, 1.852); at (-0.940, -0.392, -1.072)
C13: force (2.595, 0.412, -6.519); at (-0.344, 0.226, -2.080)
H14: force (-0.677, 2.170, 1.050); at (0.769, 0.139, -4.686)
H15: force (-0.946, 0.120, -1.720); at (1.764, 1.573, -4.853)
H16: force (-2.914, 1.522, 0.355); at (0.261, 1.962, -4.309)
H17: force (1.797, 0.208, 0.572); at (2.672, 0.850, -0.737)
H18: force (-0.970, -0.241, 0.124); at (1.631, -0.046, 1.196)
H19: force (0.798, 0.863, 1.052); at (-1.921, -1.552, 0.949)
H20: force (1.738, -0.471, -3.467); at (-0.377, 0.398, 4.512)
H21: force (0.481, 0.240, 0.452); at (0.232, 1.005, 2.712)
H22: force (2.298, -1.430, 0.223); at (1.031, -0.341, 3.552)
H23: force (-0.849, -0.732, -0.879); at (-2.687, -2.043, 3.032)
H24: force (1.573, 0.393, 0.034); at (-2.009, -0.764, -1.163)
H25: force (1.035, 0.853, 2.576); at (-0.845, 0.052, -3.156)

Bond to hydrogen, length, relaxed length, force on H away from its neighbour:
C1–H14 1.191 1.090 -2.285
C1–H15 1.103 1.085 0.339
C1–H16 1.016 1.091 3.040
C4–H17 1.039 1.082 1.798
C5–H18 1.092 1.078 -0.482
C7–H19 1.141 1.088 -1.453
C9–H20 1.328 1.088 -3.884
C9–H21 1.088 1.089 -0.020
C9–H22 1.019 1.091 2.679
C10–H23 1.070 1.105 1.409
C12–H24 1.136 1.083 -1.612
C13–H25 1.200 1.079 -2.867

**N#C[C@@H]1C[C@@H]1C(=O)O**

Energy above the relaxed shape: 0.580 eV

N1: force (0.017, 0.004, 0.005); at (-1.383, 1.282, -2.149)
C2: force (-0.018, -0.010, -0.013); at (-1.269, 0.574, -1.241)
C3: force (-0.196, 0.070, 0.112); at (-1.171, -0.321, -0.119)
C4: force (-0.310, -0.005, 0.056); at (-0.676, 0.178, 1.207)
C5: force (-1.475, 0.104, 0.697); at (0.186, -0.763, 0.419)
C6: force (6.670, -5.292, -2.627); at (1.349, -0.226, -0.195)
O7: force (-4.109, 3.181, 1.647); at (2.322, -1.035, -0.578)
O8: force (-0.820, 2.328, 0.153); at (1.476, 1.035, -0.388)
H9: force (0.009, -0.017, 0.004); at (-1.931, -1.087, -0.109)
H10: force (0.009, -0.001, 0.021); at (-0.355, 1.206, 1.245)
H11: force (-0.021, 0.002, 0.018); at (-1.160, -0.209, 2.089)
H12: force (0.218, 0.071, -0.114); at (0.238, -1.795, 0.725)
H13: force (0.026, -0.435, 0.040); at (2.287, 1.233, -0.874)

Bond to hydrogen, length, relaxed length, force on H away from its neighbour:
C3–H9 1.079 1.079 0.006
C4–H10 1.078 1.078 0.002
C4–H11 1.078 1.078 0.023
C5–H12 1.078 1.078 -0.090
O8–H13 0.966 0.966 -0.087

**CO[C@H]1CC[C@@H]([SiH3])CC1**

Energy above the relaxed shape: 8.399 eV

C1: force (-3.743, 6.496, -3.080); at (1.221, -2.145, -1.933)
O2: force (-1.005, 3.042, -1.678); at (0.155, -1.620, -1.149)
C3: force (1.422, -3.995, -0.560); at (-0.094, 0.049, -1.524)
C4: force (-2.311, 2.554, -2.245); at (-1.434, 0.333, -0.920)
C5: force (13.239, 2.538, -7.714); at (-1.598, 0.202, 0.573)
C6: force (3.524, -14.004, 5.943); at (-0.444, 0.974, 1.095)
Si7: force (2.787, -1.081, -3.313); at (-0.512, 0.748, 3.244)
C8: force (-4.159, 14.365, -1.465); at (1.083, 0.353, 0.641)
C9: force (2.235, -3.392, -1.653); at (0.986, 0.758, -0.814)
H10: force (-1.242, -0.942, 0.572); at (1.278, -1.846, -3.024)
H11: force (0.272, -7.576, 1.022); at (1.255, -3.058, -1.713)
H12: force (4.825, 2.128, 2.130); at (2.054, -1.702, -1.685)
H13: force (-1.182, -0.323, 2.553); at (0.099, 0.137, -2.705)
H14: force (0.961, -2.202, 0.593); at (-1.816, 1.416, -1.281)
H15: force (-1.378, -0.733, -0.800); at (-2.049, -0.374, -1.395)
H16: force (-13.105, 2.633, 5.676); at (-2.371, 0.296, 0.956)
H17: force (1.525, -6.570, 1.219); at (-1.354, -0.713, 0.702)
H18: force (-0.697, 13.261, -1.173); at (-0.540, 1.847, 1.089)
H19: force (-1.409, 0.398, 0.961); at (-1.847, 1.059, 3.526)
H20: force (-0.891, -0.176, -0.006); at (0.644, 1.533, 3.847)
H21: force (-0.476, 0.817, 0.297); at (-0.141, -0.734, 3.376)
H22: force (1.655, -7.946, 1.957); at (1.296, -0.512, 0.902)
H23: force (-1.239, -2.094, 0.036); at (1.833, 1.190, 1.017)
H24: force (1.033, 1.744, 1.055); at (0.651, 1.702, -1.193)
H25: force (-0.640, 1.060, -0.329); at (1.956, 0.395, -1.251)

Bond to hydrogen, length, relaxed length, force on H away from its neighbour:
C1–H10 1.133 1.094 -0.862
C1–H11 0.940 1.087 7.609
C1–H12 0.976 1.092 5.628
C3–H13 1.200 1.098 -2.727
C4–H14 1.204 1.093 -2.464
C4–H15 1.051 1.090 1.662
C5–H16 0.868 1.091 14.464
C5–H17 0.956 1.092 6.844
C6–H18 0.878 1.098 13.265
Si7–H19 1.399 1.479 1.626
Si7–H20 1.522 1.480 -0.770
Si7–H21 1.533 1.478 -0.879
C8–H22 0.928 1.093 8.334
C8–H23 1.185 1.093 -2.252
C9–H24 1.071 1.093 0.841
C9–H25 1.124 1.091 -0.767